Calculated positions (Å), relaxed molecules. Atoms in the order of the SMILES, hydrogens last

## CC(=O)CC(=O)CCC(=O)F

Bonds of each atom but hydrogen, with their lengths:
C1: C2 1.505, H12 1.089, H13 1.085, H14 1.089
C2: C1 1.505, O3 1.211, C4 1.518
O3: C2 1.211
C4: C2 1.518, C5 1.509, H15 1.089, H16 1.095
C5: C4 1.509, O6 1.210, C7 1.517
O6: C5 1.210
C7: C5 1.517, C8 1.517, H17 1.090, H18 1.090
C8: C7 1.517, C9 1.495, H19 1.089, H20 1.089
C9: C8 1.495, O10 1.185, F11 1.346
O10: C9 1.185
F11: C9 1.346

atom x y z
C1 -3.441 -0.067 -0.051
C2 -2.030 0.386 -0.315
O3 -1.728 1.025 -1.298
C4 -1.008 -0.002 0.738
C5 0.356 0.607 0.521
O6 0.850 1.338 1.349
C7 1.095 0.262 -0.758
C8 2.588 0.160 -0.509
C9 2.897 -0.989 0.396
O10 2.140 -1.748 0.901
F11 4.221 -1.105 0.607
H12 -3.467 -1.144 0.110
H13 -4.077 0.204 -0.887
H14 -3.808 0.404 0.860
H15 -1.371 0.281 1.725
H16 -0.909 -1.092 0.727
H17 0.703 -0.663 -1.180
H18 0.876 1.056 -1.472
H19 3.148 0.023 -1.433
H20 2.966 1.064 -0.033

## Nc1ccc([C@@](N)(O)CCCl)cc1

Bonds of each atom but hydrogen, with their lengths:
N1: C2 1.395, H14 1.008, H15 1.007
C2: N1 1.395, C3 1.396, C13 1.395
C3: C2 1.396, C4 1.387, H16 1.084
C4: C3 1.387, C5 1.396, H17 1.081
C5: C4 1.396, C6 1.519, C12 1.394
C6: C5 1.519, N7 1.444, O8 1.432, C9 1.530
N7: C6 1.444, H18 1.011, H19 1.012
O8: C6 1.432, H20 0.961
C9: C6 1.530, C10 1.512, H21 1.092, H22 1.089
C10: C9 1.512, Cl11 1.791, H23 1.084, H24 1.086
Cl11: C10 1.791
C12: C5 1.394, C13 1.388, H25 1.081
C13: C2 1.395, C12 1.388, H26 1.083

atom x y z
N1 1.034 -0.705 -3.965
C2 0.626 -0.390 -2.669
C3 1.133 0.735 -2.016
C4 0.680 1.085 -0.753
C5 -0.298 0.329 -0.104
C6 -0.759 0.702 1.294
N7 -0.829 2.141 1.395
O8 -1.999 0.059 1.609
C9 0.214 0.213 2.369
C10 0.357 -1.292 2.395
Cl11 1.484 -1.781 3.698
C12 -0.795 -0.798 -0.756
C13 -0.344 -1.154 -2.020
H14 1.953 -0.369 -4.205
H15 0.921 -1.674 -4.213
H16 1.885 1.343 -2.505
H17 1.083 1.959 -0.261
H18 -1.228 2.402 2.286
H19 -1.406 2.526 0.658
H20 -2.642 0.330 0.948
H21 -0.151 0.558 3.339
H22 1.182 0.677 2.188
H23 -0.589 -1.781 2.597
H24 0.774 -1.673 1.467
H25 -1.537 -1.414 -0.267
H26 -0.750 -2.030 -2.510

## Cc1ccc(NC(=O)NO)cc1

Bonds of each atom but hydrogen, with their lengths:
C1: C2 1.502, H13 1.089, H14 1.089, H15 1.091
C2: C1 1.502, C3 1.393, C12 1.393
C3: C2 1.393, C4 1.386, H16 1.083
C4: C3 1.386, C5 1.395, H17 1.083
C5: C4 1.395, N6 1.406, C11 1.393
N6: C5 1.406, C7 1.354, H18 1.005
C7: N6 1.354, O8 1.213, N9 1.413
O8: C7 1.213
N9: C7 1.413, O10 1.420, H19 1.011
O10: N9 1.420, H20 0.960
C11: C5 1.393, C12 1.391, H21 1.076
C12: C2 1.393, C11 1.391, H22 1.081

atom x y z
C1 -0.742 -2.648 -2.788
C2 -0.436 -1.658 -1.701
C3 0.803 -1.647 -1.064
C4 1.097 -0.711 -0.085
C5 0.152 0.246 0.285
N6 0.532 1.173 1.272
C7 -0.247 2.108 1.866
O8 -1.429 2.310 1.682
N9 0.454 2.966 2.743
O10 1.672 2.432 3.240
C11 -1.096 0.249 -0.334
C12 -1.370 -0.700 -1.314
H13 -0.202 -3.581 -2.635
H14 -1.807 -2.873 -2.825
H15 -0.454 -2.256 -3.765
H16 1.551 -2.382 -1.334
H17 2.065 -0.723 0.401
H18 1.465 1.099 1.639
H19 -0.142 3.193 3.528
H20 2.312 3.114 3.022
H21 -1.835 0.977 -0.048
H22 -2.343 -0.689 -1.786